Conformers, computed (gas phase, atoms numbered as in the SMILES, hydrogens last, from a machine-learned potential, ±0.4 kJ/mol):

CP(C)[C@H]1CCC[C@H]([Si](C)(C)C)[C@H]1/N=C\O[C@H]1CC[C@H](Br)N1

conformer: shape, energy above the lowest (kJ/mol)
1: C1-P2-C4-C5 51°; C7-C8-Si9-C10 38°; C8-C13-N14-C15 -136°; N14-C15-O16-C17 164°; C15-O16-C17-C18 -178°; P2 on C4 axial; Si9 on C8 equatorial; N14 on C13 equatorial, 0.00
2: C1-P2-C4-C5 51°; C7-C8-Si9-C10 34°; C8-C13-N14-C15 -150°; N14-C15-O16-C17 -169°; C15-O16-C17-C18 79°; P2 on C4 axial; Si9 on C8 equatorial; N14 on C13 equatorial, 6.76
3: C1-P2-C4-C5 148°; C7-C8-Si9-C10 -84°; C8-C13-N14-C15 -147°; N14-C15-O16-C17 -171°; C15-O16-C17-C18 85°; P2 on C4 axial; Si9 on C8 equatorial; N14 on C13 equatorial, 17.41

CP(C)[C@H]1CCC[C@H]([Si](C)(C)C)[C@@H]1/N=C/O[C@@H]1CC[C@H](Br)N1

1: C1-P2-C4-C5 -50°; C7-C8-Si9-C10 22°; C8-C13-N14-C15 113°; N14-C15-O16-C17 -13°; C15-O16-C17-C18 -175°; P2 on C4 equatorial; Si9 on C8 axial; N14 on C13 equatorial, 0.00
2: C1-P2-C4-C5 46°; C7-C8-Si9-C10 -96°; C8-C13-N14-C15 122°; N14-C15-O16-C17 2°; C15-O16-C17-C18 175°; P2 on C4 equatorial; Si9 on C8 axial; N14 on C13 equatorial, 0.03
3: C1-P2-C4-C5 63°; C7-C8-Si9-C10 68°; C8-C13-N14-C15 125°; N14-C15-O16-C17 1°; C15-O16-C17-C18 -76°; P2 on C4 axial; Si9 on C8 equatorial; N14 on C13 axial, 0.73
4: C1-P2-C4-C5 -27°; C7-C8-Si9-C10 74°; C8-C13-N14-C15 130°; N14-C15-O16-C17 -6°; C15-O16-C17-C18 -176°; P2 on C4 axial; Si9 on C8 equatorial; N14 on C13 axial, 1.94
5: C1-P2-C4-C5 150°; C7-C8-Si9-C10 -97°; C8-C13-N14-C15 131°; N14-C15-O16-C17 12°; C15-O16-C17-C18 -79°; P2 on C4 equatorial; Si9 on C8 axial; N14 on C13 equatorial, 11.64

CP(C)[C@H]1CCC[C@H]([Si](C)(C)C)[C@@H]1/N=C\O[C@H]1CC[C@H](Br)N1

1: C1-P2-C4-C5 144°; C7-C8-Si9-C10 30°; C8-C13-N14-C15 108°; N14-C15-O16-C17 155°; C15-O16-C17-C18 -61°; P2 on C4 equatorial; Si9 on C8 axial; N14 on C13 equatorial, 0.00
2: C1-P2-C4-C5 -94°; C7-C8-Si9-C10 29°; C8-C13-N14-C15 94°; N14-C15-O16-C17 163°; C15-O16-C17-C18 -176°; P2 on C4 equatorial; Si9 on C8 axial; N14 on C13 equatorial, 3.64
3: C1-P2-C4-C5 145°; C7-C8-Si9-C10 -93°; C8-C13-N14-C15 106°; N14-C15-O16-C17 175°; C15-O16-C17-C18 85°; P2 on C4 equatorial; Si9 on C8 axial; N14 on C13 equatorial, 5.14
4: C1-P2-C4-C5 -95°; C7-C8-Si9-C10 27°; C8-C13-N14-C15 87°; N14-C15-O16-C17 -170°; C15-O16-C17-C18 80°; P2 on C4 equatorial; Si9 on C8 axial; N14 on C13 equatorial, 8.02
5: C1-P2-C4-C5 34°; C7-C8-Si9-C10 42°; C8-C13-N14-C15 -96°; N14-C15-O16-C17 -159°; C15-O16-C17-C18 -69°; P2 on C4 equatorial; Si9 on C8 axial; N14 on C13 equatorial, 21.38

C[C@H]1CSCC[C@@H]1CS[C@H]1CCCCCCN1

1: C6-C7-C8-S9 59°; C7-C8-S9-C10 -102°; C8-S9-C10-C11 166°; C1 on C2 equatorial; C8 on C7 equatorial, 0.00
2: C6-C7-C8-S9 -67°; C7-C8-S9-C10 -179°; C8-S9-C10-C11 75°; C1 on C2 equatorial; C8 on C7 equatorial, 2.75
3: C6-C7-C8-S9 66°; C7-C8-S9-C10 71°; C8-S9-C10-C11 60°; C1 on C2 equatorial; C8 on C7 equatorial, 3.06
4: C6-C7-C8-S9 57°; C7-C8-S9-C10 157°; C8-S9-C10-C11 64°; C1 on C2 equatorial; C8 on C7 equatorial, 3.10
5: C6-C7-C8-S9 68°; C7-C8-S9-C10 91°; C8-S9-C10-C11 168°, 5.59